**Effects of one substituent, calculated (gas phase, 298.15 K, ±2 kJ/mol)**

Bond dissociation enthalpy

substituent    molecule          product                   bond dissociation enthalpy (kJ/mol)
cyano          CN(C)CC(N)C#N     CN(C)C[C](N)C#N + [H]     336
carbamoyl      CN(C)CC(N)C(N)=O  CN(C)C[C](N)C(N)=O + [H]  339
fluoromethyl   CN(C)CC(N)CF      CN(C)C[C](N)CF + [H]      370
methoxymethyl  COCC(N)CN(C)C     COC[C](N)CN(C)C + [H]     376
ethyl          CCC(N)CN(C)C      CC[C](N)CN(C)C + [H]      377
H              CN(C)CCN          CN(C)C[CH]N + [H]         378
cyanomethyl    CN(C)CC(N)CC#N    CN(C)C[C](N)CC#N + [H]    379

substituent     molecule                              product                                         bond dissociation enthalpy (kJ/mol)
chloro          O=[N+]([O-])c1ccc(BCCl)cc1            [BH]c1ccc([N+](=O)[O-])cc1 + [CH2]Cl            424
2-hydroxyethyl  O=[N+]([O-])c1ccc(BCCCO)cc1           [BH]c1ccc([N+](=O)[O-])cc1 + [CH2]CCO           432
2-oxopropyl     CC(=O)CCBc1ccc([N+](=O)[O-])cc1       [CH2]CC(C)=O + [BH]c1ccc([N+](=O)[O-])cc1       433
nitro           O=[N+]([O-])CBc1ccc([N+](=O)[O-])cc1  [CH2][N+](=O)[O-] + [BH]c1ccc([N+](=O)[O-])cc1  436
dihydroxyboryl  O=[N+]([O-])c1ccc(BCB(O)O)cc1         [BH]c1ccc([N+](=O)[O-])cc1 + [CH2]B(O)O         437
methylsulfinyl  CS(=O)CBc1ccc([N+](=O)[O-])cc1        [CH2]S(C)=O + [BH]c1ccc([N+](=O)[O-])cc1        438
H               CBc1ccc([N+](=O)[O-])cc1              [CH3] + [BH]c1ccc([N+](=O)[O-])cc1              444

Proton affinity

substituent     molecule             product                   proton affinity (kJ/mol)
H               CC(N)(N)C#N          CC(N)([NH3+])C#N          866
silyl           N#CC(N)(N)C[SiH3]    N#CC(N)([NH3+])C[SiH3]    871
ethyl           CCCC(N)(N)C#N        CCCC(N)([NH3+])C#N        879
tert-butyl      CC(C)(C)CC(N)(N)C#N  CC(C)(C)CC(N)([NH3+])C#N  885
dihydroxyboryl  N#CC(N)(N)CB(O)O     N#CC(N)([NH3+])CB(O)O     895
allyl           C=CCCC(N)(N)C#N      C=CCCC(N)([NH3+])C#N      896